**Conformers (calculated, gas phase, atoms numbered as in the SMILES, hydrogens last, ±0.4 kJ/mol)**

**O=C(O)[C@H](CCCl)c1ccc(F)cc1**

conformer: shape | relative energy (kJ/mol)
- 1: O1-C2-O3-H15 1°; O1-C2-C4-C5 28°; C2-C4-C5-C6 -180°; C4-C5-C6-Cl7 -61°; C2-C4-C8-C9 -130° | 0.00
- 2: O1-C2-O3-H15 2°; O1-C2-C4-C5 25°; C2-C4-C5-C6 63°; C4-C5-C6-Cl7 63°; C2-C4-C8-C9 -125° | 1.49
- 3: O1-C2-O3-H15 -1°; O1-C2-C4-C5 -137°; C2-C4-C5-C6 176°; C4-C5-C6-Cl7 -63°; C2-C4-C8-C9 -119° | 6.54
- 4: O1-C2-O3-H15 2°; O1-C2-C4-C5 30°; C2-C4-C5-C6 65°; C4-C5-C6-Cl7 179°; C2-C4-C8-C9 60° | 6.85

**CN(C)[C@@H]1CC[C@H](OCSc2ccc(C(=O)O)c(S)n2)CC1**

- 1: C1-N2-C4-C5 -71°; C6-C7-O8-C9 163°; C7-O8-C9-S10 -72°; O8-C9-S10-C11 102°; C9-S10-C11-C12 178° | 0.00
- 2: C1-N2-C4-C5 178°; C6-C7-O8-C9 79°; C7-O8-C9-S10 72°; O8-C9-S10-C11 76°; C9-S10-C11-C12 -172°; N2 on C4 equatorial; O8 on C7 axial | 1.48
- 3: C1-N2-C4-C5 180°; C6-C7-O8-C9 65°; C7-O8-C9-S10 -175°; O8-C9-S10-C11 78°; C9-S10-C11-C12 -169° | 12.16
- 4: C1-N2-C4-C5 -172°; C6-C7-O8-C9 62°; C7-O8-C9-S10 64°; O8-C9-S10-C11 70°; C9-S10-C11-C12 -10° | 12.59
- 5: C1-N2-C4-C5 -173°; C6-C7-O8-C9 170°; C7-O8-C9-S10 107°; O8-C9-S10-C11 -176°; C9-S10-C11-C12 178° | 20.47